Computed positions (nm) and forces (kJ/mol/nm, ±9), distorted molecules. Atoms in the order of the SMILES, hydrogens last

N#CCc1ccc(-c2ccco2)o1

Energy above the relaxed shape: 31.8 kJ/mol

atom x y z Fx Fy Fz
N1 0.0896 0.0787 -0.4292 21 -63 51
C2 0.1174 -0.0056 -0.3552 -27 63 -61
C3 0.1532 -0.1125 -0.2614 7 14 31
C4 0.0612 -0.1193 -0.1446 8 76 11
C5 -0.0245 -0.2140 -0.0995 -20 -31 14
C6 -0.0844 -0.1610 0.0191 15 44 3
C7 -0.0302 -0.0374 0.0363 201 -15 -286
C8 -0.0492 0.0655 0.1348 2768 1215 -2857
C9 0.0041 0.1897 0.1506 558 656 -296
C10 -0.0558 0.2431 0.2689 117 2 -162
C11 -0.1401 0.1477 0.3151 524 -322 -940
O12 -0.1304 0.0402 0.2265 -4170 -1268 4722
O13 0.0593 -0.0104 -0.0629 14 -69 -49
H14 0.2558 -0.0959 -0.2285 0 2 2
H15 0.1502 -0.2077 -0.3139 -1 -22 -18
H16 -0.0431 -0.3097 -0.1451 2 5 -1
H17 -0.1576 -0.2071 0.0827 -16 -12 14
H18 0.0760 0.2362 0.0857 14 61 23
H19 -0.0386 0.3396 0.3132 19 1 -20
H20 -0.2062 0.1421 0.3996 -36 -334 -180

CC(=O)O/N=C\c1ccc(N)cc1

Energy above the relaxed shape: 319.3 kJ/mol

atom x y z Fx Fy Fz
C1 -0.1121 -0.4345 0.1085 2636 2958 1768
C2 -0.1209 -0.2846 0.1720 5044 -4221 -13624
O3 -0.1695 -0.2554 0.2632 -5832 3397 12311
O4 -0.0803 -0.1752 0.0857 156 -1785 69
N5 -0.0211 -0.2196 -0.0402 -6740 -13197 9816
C6 0.0193 -0.1324 -0.0949 7433 16024 -10051
C7 0.0284 0.0216 -0.0722 -634 -301 990
C8 0.0927 0.1021 -0.1692 -211 -4523 -182
C9 0.1116 0.2322 -0.1508 950 3136 -2628
C10 0.0579 0.2999 -0.0463 -1264 -843 3502
N11 0.0682 0.4331 -0.0314 523 3398 1339
C12 -0.0087 0.2273 0.0592 341 -752 -1182
C13 -0.0230 0.0899 0.0442 256 -1235 202
H14 -0.0011 -0.4459 0.0947 -1068 -373 -41
H15 -0.1471 -0.4940 0.1909 -376 -545 -255
H16 -0.1586 -0.4354 0.0135 -621 -273 -549
H17 0.0697 -0.1512 -0.1916 -294 -324 275
H18 0.1348 0.0478 -0.2564 -298 642 481
H19 0.1560 0.2949 -0.2343 -282 -850 1093
H20 0.0580 0.4785 0.0639 -56 -1336 -1674
H21 0.1421 0.4824 -0.0803 -270 -402 -136
H22 -0.0487 0.2710 0.1506 246 326 -407
H23 -0.0651 0.0265 0.1270 362 1079 -1115

O=[N+]([O-])[C@@H]1N[C@H]1F

Energy above the relaxed shape: 130.8 kJ/mol

atom x y z Fx Fy Fz
O1 -0.0465 0.1898 0.0246 1216 -1316 -1990
N2 -0.0136 0.1191 -0.0782 -2788 -2749 8023
O3 -0.0041 0.1526 -0.1852 1188 3068 -6873
C4 -0.0149 -0.0333 -0.0604 1472 4071 9691
N5 -0.0851 -0.0811 0.0630 2907 -254 -569
C6 0.0688 -0.0764 0.0672 -4041 788 -2863
F7 0.1316 -0.1916 0.0617 391 -643 332
H8 -0.0262 -0.0811 -0.1413 -667 -3321 -5774
H9 -0.1182 -0.0050 0.1218 -12 255 -393
H10 0.1145 0.0044 0.1199 335 103 417

COC/C=N/O

Energy above the relaxed shape: 35.9 kJ/mol

atom x y z Fx Fy Fz
C1 -0.0065 0.0993 0.1631 -13 7 14
O2 0.0649 0.1445 0.0498 64 -151 -54
C3 0.0124 0.0927 -0.0706 -1105 1288 106
C4 0.0322 -0.0497 -0.0859 6439 -698 168
N5 -0.0543 -0.1350 -0.0971 -3506 -1962 -312
O6 -0.0071 -0.2661 -0.1104 342 393 57
H7 -0.0015 -0.0092 0.1735 8 -12 5
H8 -0.1116 0.1289 0.1571 -3 4 -6
H9 0.0392 0.1460 0.2498 1 -4 -5
H10 0.0604 0.1489 -0.1506 18 -137 -4
H11 -0.0958 0.1076 -0.0764 -121 401 22
H12 0.1456 -0.0875 -0.0852 -2098 796 6
H13 -0.0882 -0.3169 -0.1173 -27 74 5

N#Cc1ccc(/C=C/C[C@@H]2CO2)cc1

Energy above the relaxed shape: 872.8 kJ/mol

atom x y z Fx Fy Fz
N1 -0.5861 -0.2620 0.0656 1058 -225 -279
C2 -0.4753 -0.2251 0.0595 -4973 -1353 1129
C3 -0.3629 -0.1508 0.0677 431 3038 2220
C4 -0.3380 -0.0507 0.1640 4605 -375 -3128
C5 -0.2060 0.0144 0.1571 -9098 1106 11648
C6 -0.1252 -0.0048 0.0694 9940 -2214 -11016
C7 0.0049 0.0662 0.0762 410 -3952 -13828
C8 0.0981 0.0716 -0.0603 1993 7103 17319
C9 0.2340 0.1517 -0.0282 -2129 -3480 -1237
C10 0.3522 0.0746 -0.0809 -1249 -4055 5708
C11 0.4566 0.1251 -0.1606 193 3414 292
O12 0.3552 0.0397 -0.2147 46 205 -736
C13 -0.1410 -0.0967 -0.0416 -4757 -1064 613
C14 -0.2829 -0.1638 -0.0342 8358 -2187 -7244
H15 -0.3936 -0.0581 0.2448 -2426 529 3722
H16 -0.1535 0.0613 0.2540 -2125 -423 -1836
H17 0.0318 0.0979 0.1585 2938 3456 7531
H18 0.0679 0.0249 -0.1295 -3475 -5738 -9606
H19 0.2291 0.1817 0.0743 542 -448 707
H20 0.2214 0.2370 -0.0795 -73 3224 -2091
H21 0.3676 -0.0223 0.0095 57 2421 -2939
H22 0.4351 0.2410 -0.1667 1018 -2182 -862
H23 0.5579 0.0892 -0.1504 -28 -34 -360
H24 -0.0696 -0.1193 -0.1277 -1183 398 1571
H25 -0.2946 -0.2563 -0.1229 -76 2834 2700

O=C(O)N(C(=O)O)c1ccccc1

Energy above the relaxed shape: 49.1 kJ/mol

atom x y z Fx Fy Fz
O1 -0.2529 -0.0511 0.2144 -2386 -523 1752
C2 -0.1511 -0.0133 0.1674 1297 -440 -2444
O3 -0.0642 0.0636 0.2285 1388 52 -1677
N4 -0.1133 -0.0493 0.0396 1186 621 -417
C5 -0.1906 -0.1325 -0.0466 1049 -81 -2165
O6 -0.1494 -0.1581 -0.1592 -611 378 1955
O7 -0.3054 -0.1751 0.0000 13 -617 -1253
C8 0.0147 0.0006 -0.0163 -2047 -258 475
C9 0.1258 -0.0759 0.0052 1652 258 -709
C10 0.2481 -0.0296 -0.0491 -1026 203 386
C11 0.2511 0.0936 -0.1158 1636 -1639 385
C12 0.1364 0.1629 -0.1335 -1215 2581 -1562
C13 0.0138 0.1198 -0.0880 2829 -2395 1162
H14 -0.1019 0.0801 0.3109 -809 593 2311
H15 -0.3163 -0.1382 0.0863 -396 449 1591
H16 0.1207 -0.1698 0.0578 -88 -26 49
H17 0.3370 -0.0882 -0.0374 280 -125 45
H18 0.3465 0.1276 -0.1550 -273 98 11
H19 0.1362 0.2572 -0.1930 209 -777 611
H20 -0.0709 0.1724 -0.0994 -2688 1650 -503

O=C(C[SiH3])CBr

Energy above the relaxed shape: 18.6 kJ/mol

atom x y z Fx Fy Fz
O1 0.1663 0.0455 -0.1179 869 668 -1258
C2 0.1042 0.0136 -0.0221 -1743 -825 1719
C3 -0.0197 0.0924 0.0305 980 -1519 -381
Si4 -0.1684 0.0503 -0.0752 -235 -1422 20
C5 0.1359 -0.1205 0.0484 -1449 1186 657
Br6 0.1957 -0.0779 0.2296 2 -159 -154
H7 0.0003 0.1958 0.0150 172 882 192
H8 -0.0403 0.0667 0.1352 81 275 -264
H9 -0.1931 -0.1027 -0.0677 247 1028 -136
H10 -0.2857 0.1121 -0.0147 -244 246 -3
H11 -0.1502 0.0901 -0.2164 11 15 162
H12 0.2136 -0.1704 -0.0017 856 -576 -500
H13 0.0447 -0.1813 0.0592 452 202 -53

C=CS(=O)(=O)CCC#CC

Energy above the relaxed shape: 483.0 kJ/mol

atom x y z Fx Fy Fz
C1 0.2225 -0.2289 -0.1323 -6578 1294 -14253
C2 0.0860 -0.2284 -0.1361 3548 828 -3626
S3 0.0011 -0.2299 0.0007 -2967 -7173 6131
O4 -0.1073 -0.3384 -0.0017 2303 3675 -1084
O5 0.0925 -0.2591 0.1111 10 1097 -915
C6 -0.0638 -0.0776 0.0263 -6202 1198 -1676
C7 0.0293 0.0315 0.0524 380 3027 1060
C8 -0.0359 0.1710 0.0719 7781 -14747 -520
C9 -0.0936 0.2643 0.0629 -7502 15136 255
C10 -0.1536 0.4099 0.0847 6746 -2542 1614
H11 0.2682 -0.2402 -0.0576 6617 -1423 10290
H12 0.2784 -0.2246 -0.2503 -1487 -135 3910
H13 0.0355 -0.2136 -0.2299 -255 -131 -75
H14 -0.1342 -0.0612 -0.0805 1787 -173 2887
H15 -0.1455 -0.0907 0.1132 1796 89 -1897
H16 0.1074 0.0353 -0.0230 27 263 -114
H17 0.0770 0.0127 0.1468 487 -373 353
H18 -0.1322 0.4404 0.1889 -346 -348 -549
H19 -0.2462 0.3946 0.0665 -6181 3 -1104
H20 -0.1025 0.4781 0.0212 35 435 -687